# Computed geometry and vibrations (gas phase, Å, at the energy minimum)

## C=C(C)C[C@H](C(=O)O)c1ccc(F)cc1, C12H13FO2

28
C12H13FO2
C -2.995 0.534 1.774
C -2.476 0.583 0.545
C -3.306 0.360 -0.685
C -1.011 0.847 0.327
C -0.229 -0.431 -0.016
C -0.239 -1.367 1.174
O -0.051 -1.037 2.316
O -0.454 -2.645 0.810
C 1.204 -0.128 -0.403
C 1.654 -0.402 -1.692
C 2.957 -0.102 -2.077
C 3.799 0.474 -1.146
F 5.060 0.767 -1.505
C 3.390 0.756 0.146
C 2.086 0.450 0.512
H -2.376 0.693 2.646
H -4.044 0.327 1.931
H -4.344 0.160 -0.430
H -2.933 -0.482 -1.271
H -3.272 1.238 -1.334
H -0.873 1.549 -0.498
H -0.570 1.290 1.220
H -0.704 -0.948 -0.848
H -0.413 -3.169 1.621
H 0.982 -0.857 -2.407
H 3.318 -0.311 -3.072
H 4.084 1.201 0.843
H 1.755 0.649 1.522

Vibrational wavenumbers, cm⁻¹: 29, 34, 46, 61, 79, 117, 177, 182, 191, 214, 306, 371, 388, 401, 422, 423, 439, 514, 546, 551, 614, 634, 659, 715, 728, 740, 822, 829, 832, 851, 862, 896, 927, 957, 982, 983, 1004, 1035, 1046, 1070, 1079, 1114, 1155, 1180, 1205, 1230, 1262, 1267, 1298, 1322, 1326, 1344, 1368, 1415, 1418, 1452, 1455, 1481, 1493, 1502, 1551, 1644, 1657, 1705, 1810, 3027, 3044, 3084, 3090, 3111, 3129, 3144, 3182, 3194, 3216, 3217, 3236, 3762
Zero-point energy: 141.3 kcal/mol
Entropy at 298.15 K (vibrations below 60 cm^-1 counted as 60): 507.2 J/(mol K)
Rotational constants (GHz): 1.183, 0.308, 0.291

## C=C(C)C[C@H](CCl)C(=O)O, C7H11ClO2

21
C7H11ClO2
C -0.244 -1.272 2.206
C -0.048 -1.306 0.887
C 0.972 -2.211 0.259
C -0.845 -0.433 -0.042
C 0.007 0.639 -0.721
C 0.699 1.571 0.262
Cl -0.485 2.538 1.188
C -0.818 1.420 -1.721
O -1.966 1.207 -2.001
O -0.093 2.397 -2.306
H 0.323 -1.906 2.875
H -0.980 -0.613 2.645
H 0.505 -2.858 -0.485
H 1.456 -2.836 1.007
H 1.748 -1.643 -0.257
H -1.653 0.054 0.501
H -1.308 -1.042 -0.821
H 0.809 0.169 -1.300
H 1.266 0.998 0.989
H 1.344 2.277 -0.249
H -0.689 2.850 -2.915

Vibrational wavenumbers, cm⁻¹: 33, 51, 59, 94, 142, 172, 196, 234, 322, 395, 411, 448, 478, 533, 597, 625, 702, 721, 757, 820, 862, 907, 926, 959, 996, 1032, 1052, 1077, 1116, 1161, 1185, 1240, 1285, 1307, 1323, 1346, 1366, 1410, 1420, 1454, 1482, 1484, 1494, 1503, 1706, 1823, 3025, 3031, 3056, 3084, 3105, 3114, 3128, 3142, 3173, 3232, 3774
Zero-point energy: 108.0 kcal/mol
Entropy at 298.15 K (vibrations below 60 cm^-1 counted as 60): 444.6 J/(mol K)
Rotational constants (GHz): 1.431, 0.815, 0.629